Calculated enthalpies of isomers (gas phase, 298.15 K)

C9H13NO4 (±0.6 kcal/mol)

isomer	relative enthalpy (kcal/mol)
CC(C)[C@H]1C(=O)NC(=O)[C@@H]1CC(=O)O	0.0
CC(=O)O[C@H]1CCC(=O)[C@@H](C(N)=O)C1	14.9
CC(=O)N[C@H]1CCC(=O)[C@@H](C(=O)O)C1	15.3
COC[C@H]1C(=O)NC(=O)[C@@H]1CC(C)=O	29.7

C9H13N3O2S (±0.2 kcal/mol)

isomer	relative enthalpy (kcal/mol)
C#C[C@H]1[C@H](S(N)(=O)=O)[C@@H](NC)C[C@H]1C#N	0.0
C#C[C@H]1[C@H](S(N)(=O)=O)[C@H](NC)C[C@H]1C#N	0.8
C#C[C@H]1[C@H](S(N)(=O)=O)[C@H](NC)C[C@@H]1C#N	1.3
C#C[C@H]1[C@@H](S(N)(=O)=O)[C@H](NC)C[C@H]1C#N	1.6

C10H10N2O2 (±0.2 kcal/mol)

isomer	relative enthalpy (kcal/mol)
O=C(Cc1ccncc1)/N=C\[C@H]1CO1	0.0
O=C(Cc1ccncc1)/N=C/[C@H]1CO1	0.0

C8H17N3 (±0.2 kcal/mol)

isomer	relative enthalpy (kcal/mol)
C=C[C@H]1CNCN[C@@H]1N(C)C	0.0
C=C[C@H]1CNCN[C@H]1N(C)C	0.4

C6H12S2 (±0.4 kcal/mol)

isomer	relative enthalpy (kcal/mol)
S[C@@H]1CC[C@@H](S)CC1	0.0
S[C@H]1CCCC[C@@H]1S	0.1
S[C@H]1CCC[C@@H](S)C1	0.2
CC(C)[C@H]1CSCS1	5.7
CS[C@H]1CCC[C@H]1S	7.8
CS[C@H]1CC[C@H](S)C1	8.5
CSCC(=S)C(C)C	17.0
C=CCSSCCC	17.7
C=C(C)CSCSC	20.5
CSC/C=C/CSC	22.9
SCSCC1CCC1	28.8
CSCSCC1CC1	30.9

C7H12N2O3 (±0.5 kcal/mol)

isomer	relative enthalpy (kcal/mol)
NCN1CC[C@H](C(=O)O)CC1=O	0.0
COC(=O)N1CC[C@H](N)CC1=O	10.7
CC(=O)N[C@H]1NC(=O)[C@@H]1CCO	16.9
CC(=O)O[C@H]1CCN(N)C(=O)C1	21.8
CC(=O)N[C@H]1CCN(O)C(=O)C1	33.5

C11H19NOS (±0.6 kcal/mol)

isomer	relative enthalpy (kcal/mol)
CC(=O)N[C@H]1CCCC[C@@H]2CCS[C@@H]21	0.0
CC(=O)N[C@H]1CCSC[C@H]2CCC[C@@H]21	3.1
CC(C)[C@H]1CC[C@H]2CSC[C@H]2N1C=O	5.5
CSc1ncc([C@H](C)CC(C)(C)C)o1	19.9
C1CN[C@]23OCC[C@H]2CSCC[C@@H]3C1	20.4
C1CC[C@H]2C[C@H]3SCOC[C@@H]3[C@H]2NC1	31.5
CC(C)[C@H]1CCN[C@H]2CSC[C@@H]3O[C@]231	38.0
O/N=C/[C@H]1C[C@H]2CC[C@H](CS)C[C@H]2C1	46.6

C9H13NO3 (±0.2 kcal/mol)

isomer	relative enthalpy (kcal/mol)
C#CCC/N=C(\CC(=O)OC)OC	0.0
C#CCC/N=C(/CC(=O)OC)OC	5.0